## Calculated bond lengths and angles (isolated molecules, atoms numbered as in the SMILES, hydrogens last)

### COC(=O)c1sccc1NN

bond,length (Å)
C1-O2,1.430
O2-C3,1.343
C3=O4,1.219
C3-C5,1.444
C5:S6,1.727
S6:C7,1.706
C7:C8,1.365
C8:C9,1.424
C9-N10,1.370
N10-N11,1.410
C9:C5,1.388

angle,value (degrees)
C1-O2-C3,114.6
O2-C3-O4,122.8
O2-C3-C5,113.0
O4-C3-C5,124.2
C3-C5-S6,123.6
C3-C5-C9,124.6
S6-C5-C9,111.7
C5-S6-C7,91.1
S6-C7-C8,113.5
C7-C8-C9,111.8
C8-C9-N10,124.4
C8-C9-C5,112.0
N10-C9-C5,123.5
C9-N10-N11,116.5

### Cc1ccc2ccc(COc3cc(S(C)(=O)=O)n[nH]3)cc2n1

bond,length (Å)
C1-C2,1.499
C2:C3,1.423
C3:C4,1.365
C4:C5,1.415
C5:C6,1.415
C6:C7,1.369
C7:C8,1.416
C8-C9,1.503
C9-O10,1.434
O10-C11,1.338
C11:C12,1.378
C12:C13,1.410
C13-S14,1.758
S14-C15,1.761
S14=O16,1.433
S14=O17,1.431
C13:N18,1.324
N18:N19,1.348
C8:C20,1.372
C20:C21,1.414
C21:N22,1.365
N22:C2,1.314
C21:C5,1.413
N19:C11,1.352

angle,value (degrees)
C1-C2-C3,119.5
C1-C2-N22,117.8
C3-C2-N22,122.7
C2-C3-C4,119.7
C3-C4-C5,119.1
C4-C5-C6,123.3
C4-C5-C21,117.4
C6-C5-C21,119.4
C5-C6-C7,120.5
C6-C7-C8,120.3
C7-C8-C9,119.5
C7-C8-C20,120.0
C9-C8-C20,120.4
C8-C9-O10,112.7